Calculated positions (Å), relaxed molecules. Atoms in the order of the SMILES, hydrogens last

OC/C=C(\O)Cc1ccc(Cl)cc1:

Double bond: C3=C4
Aromatic bonds: C7:C8, C7:C13, C8:C9, C9:C10, C10:C12, C12:C13

Angles: O1–C2–C3 113°, C2–C3–C4 122°, C3–C4–O5 123°, C3–C4–C6 126°, O5–C4–C6 111°, C4–C6–C7 115°, C6–C7–C8 121°, C6–C7–C13 121°, C8–C7–C13 118°, C7–C8–C9 121°, C8–C9–C10 119°, C9–C10–Cl11 120°, C9–C10–C12 121°, Cl11–C10–C12 119°, C10–C12–C13 119°, C7–C13–C12 121°

C3=C4 Z: C2 and O5 on the same side

Positions:
O1 -2.186 3.374 -0.143
C2 -2.231 2.088 -0.781
C3 -1.087 1.201 -0.388
C4 0.164 1.661 -0.247
O5 0.503 2.968 -0.403
C6 1.374 0.840 0.092
C7 1.115 -0.633 0.215
C8 0.795 -1.200 1.447
C9 0.532 -2.561 1.566
C10 0.590 -3.360 0.434
Cl11 0.270 -5.057 0.570
C12 0.905 -2.822 -0.807
C13 1.166 -1.461 -0.905
H14 -2.250 3.227 0.803
H15 -3.183 1.600 -0.571
H16 -2.208 2.316 -1.847
H17 -1.271 0.147 -0.244
H18 -0.319 3.481 -0.431
H19 1.796 1.232 1.019
H20 2.117 1.029 -0.687
H21 0.753 -0.573 2.328
H22 0.290 -2.999 2.523
H23 0.950 -3.461 -1.675
H24 1.415 -1.037 -1.869

Cc1ccc(/C=C/[S@](C)=O)cc1:

Double bonds: C6=C7, S8=O10
Aromatic bonds: C2:C3, C2:C12, C3:C4, C4:C5, C5:C11, C11:C12

Angles: C1–C2–C3 121°, C1–C2–C12 121°, C3–C2–C12 118°, C2–C3–C4 121°, C3–C4–C5 121°, C4–C5–C6 119°, C4–C5–C11 118°, C6–C5–C11 123°, C5–C6–C7 127°, C6–C7–S8 119°, C7–S8–C9 96°, C7–S8–O10 108°, C9–S8–O10 107°, C5–C11–C12 121°, C2–C12–C11 121°

C6=C7 E: C5 and S8 on opposite sides

Positions:
C1 0.442 -2.864 -3.324
C2 0.376 -1.803 -2.263
C3 0.241 -0.458 -2.608
C4 0.186 0.526 -1.631
C5 0.265 0.199 -0.274
C6 0.206 1.279 0.712
C7 0.233 1.152 2.042
S8 0.236 2.617 3.040
C9 -1.324 2.284 3.874
O10 -0.002 3.769 2.141
C11 0.401 -1.148 0.072
C12 0.457 -2.129 -0.908
H13 1.314 -2.721 -3.964
H14 -0.440 -2.834 -3.962
H15 0.508 -3.856 -2.883
H16 0.178 -0.179 -3.652
H17 0.083 1.565 -1.916
H18 0.132 2.292 0.329
H19 0.327 0.217 2.581
H20 -1.249 1.348 4.423
H21 -2.107 2.237 3.120
H22 -1.498 3.110 4.560
H23 0.471 -1.438 1.111
H24 0.564 -3.166 -0.619

C=C[C@H]1C=C(c2cccs2)C1:

Double bonds: C1=C2, C4=C5
Aromatic bonds: C6:C7, C6:S10, C7:C8, C8:C9, C9:S10

Angles: C1–C2–C3 124°, C2–C3–C4 116°, C2–C3–C11 116°, C4–C3–C11 85°, C3–C4–C5 94°, C4–C5–C6 136°, C4–C5–C11 94°, C6–C5–C11 130°, C5–C6–C7 127°, C5–C6–S10 122°, C7–C6–S10 111°, C6–C7–C8 113°, C7–C8–C9 112°, C8–C9–S10 112°, C6–S10–C9 92°, C3–C11–C5 86°

Positions:
C1 3.290 2.143 1.509
C2 2.430 1.463 0.751
C3 1.070 1.045 1.192
C4 -0.077 1.372 0.251
C5 -0.392 0.082 0.022
C6 -1.380 -0.620 -0.761
C7 -1.570 -1.979 -0.822
C8 -2.634 -2.352 -1.685
C9 -3.232 -1.270 -2.267
S10 -2.511 0.201 -1.770
C11 0.699 -0.456 0.922
H12 4.266 2.425 1.142
H13 3.033 2.435 2.518
H14 2.707 1.184 -0.262
H15 0.900 1.348 2.228
H16 -0.477 2.313 -0.101
H17 -0.966 -2.676 -0.262
H18 -2.940 -3.370 -1.867
H19 -4.056 -1.261 -2.960
H20 1.481 -1.024 0.419
H21 0.361 -1.004 1.801